**Calculated torsional energies (isolated molecules, the rest relaxed at each angle, atoms numbered as in the SMILES, hydrogens last, ±0.004 eV)**

ClCc1cccc(Br)c1:

Cl1-C2-C3-C4 angle (degrees)  energy (eV)
0                             0.044
60                            0.010
120                           0.011
180                           0.045
240                           0.011
300                           0.010

CO[C@@H](C)F:

C1-O2-C3-C4 angle (degrees)  energy (eV)
0                            0.275
60                           0.219
120                          0.167
180                          0.000
240                          0.273
300                          0.094

CC[C@@H](Br)C(C)(C)C:

C1-C2-C3-Br4 angle (degrees)  energy (eV)
0                             0.225
60                            0.000
120                           0.116
180                           0.160
240                           0.435
300                           0.100

CCC(C)(C)C:

C1-C2-C3-C4 angle (degrees)  energy (eV)
0                            0.208
60                           0.000
120                          0.208
180                          0.000
240                          0.208
300                          0.000